## Enthalpies of isomers of C6H12N2O (computed, gas phase, 298.15 K, ±0.8 kJ/mol)

isomer               enthalpy above the lowest of these (kJ/mol)
O/N=C/C[C@@H]1CCCN1  0
O/N=C\C[C@@H]1CCCN1  2